## Enthalpies of isomers (computed, gas phase, 298.15 K, ±0.2 kcal/mol)

### C11H21NS

isomer: ΔH relative to the lowest isomer listed (kcal/mol)
C1CCN[C@H]2CCSCC[C@H]2CC1: 0.0
C1CCN[C@H]2CCSCC[C@@H]2CC1: 0.0

### C6H9NO3

NC[C@H]1C[C@@H](C=O)OC1=O: 0.0
NC[C@H]1C[C@H](C=O)OC1=O: 1.0